Effects of one substituent, calculated (isolated molecules, 298.15 K, machine-learned potential, ±2 kJ/mol):

**Bond dissociation enthalpy**

substituent     molecule                   product                             bond dissociation enthalpy (kJ/mol)
acetyl          CC(=O)COC(=O)C[Si](C)(C)C  CC(=O)COC(=O)[CH][Si](C)(C)C + [H]  411.7
H               COC(=O)C[Si](C)(C)C        COC(=O)[CH][Si](C)(C)C + [H]        404.3
dihydroxyboryl  C[Si](C)(C)CC(=O)OCB(O)O   C[Si](C)(C)[CH]C(=O)OCB(O)O + [H]   407.9
aminomethyl     C[Si](C)(C)CC(=O)OCCN      C[Si](C)(C)[CH]C(=O)OCCN + [H]      407.0
mercapto        C[Si](C)(C)CC(=O)OCS       C[Si](C)(C)[CH]C(=O)OCS + [H]       407.3
bromo           C[Si](C)(C)CC(=O)OCBr      C[Si](C)(C)[CH]C(=O)OCBr + [H]      408.1

**Deprotonation enthalpy**

substituent    molecule                   product                        deprotonation enthalpy (kJ/mol)
propynyl       CC#CC(=C=O)CC(N)=O         CC#CC(=C=O)[CH-]C(N)=O         1509.4
H              NC(=O)CC=C=O               NC(=O)[CH-]C=C=O               1516.9
propargyl      C#CCC(=C=O)CC(N)=O         C#CCC(=C=O)[CH-]C(N)=O         1507.6
4-aminophenyl  NC(=O)CC(=C=O)c1ccc(N)cc1  NC(=O)[CH-]C(=C=O)c1ccc(N)cc1  1503.7
acetoxy        CC(=O)OC(=C=O)CC(N)=O      CC(=O)OC(=C=O)[CH-]C(N)=O      1469.5
cyclopropyl    NC(=O)CC(=C=O)C1CC1        NC(=O)[CH-]C(=C=O)C1CC1        1518.5

**Exchange of bromine for amino with N**

substituent    molecule               product                    reaction enthalpy (kJ/mol)
fluoro         C=CCCC(F)Br            C=CCCC(N)F + Br            -19.5
methyl         C=CCCC(C)Br            C=CCCC(C)N + Br            25.1
4-aminophenyl  C=CCCC(Br)c1ccc(N)cc1  C=CCCC(N)c1ccc(N)cc1 + Br  23.0
H              C=CCCCBr               C=CCCCN + Br               27.3
2-thienyl      C=CCCC(Br)c1cccs1      C=CCCC(N)c1cccs1 + Br      20.1
dimethylamino  C=CCCC(Br)N(C)C        C=CCCC(N)N(C)C + Br        41.9
acetamido      C=CCCC(Br)NC(C)=O      C=CCCC(N)NC(C)=O + Br      10.9